Isomers (computed, gas phase, 298.15 K)

C12H20N2OS (±1.1 kJ/mol):

isomer: enthalpy above the lowest of these (kJ/mol)
- O=C(C1CCNCC1)[C@@]12CCC[C@@H]1SNC2: 0
- O=C(C1CCNCC1)[C@@]12CCC[C@H]1SNC2: 41

C10H21BNO2PS (±1.1 kJ/mol):

- CP(C)[C@@H]1CCC[C@@H]2NCS[C@H]2[C@H]1B(O)O: 0
- CP(C)[C@@H]1CCC[C@@H]2NCS[C@@H]2[C@@H]1B(O)O: 3
- CP(C)[C@@H]1CCC[C@@H]2NCS[C@H]2[C@@H]1B(O)O: 22
- CP(C)[C@@H]1CCC[C@@H]2NCS[C@@H]2[C@H]1B(O)O: 28

C7H11NO2 (±1.9 kJ/mol):

- COC(=O)C[C@@H](C)CC#N: 0
- CCC(=O)C[C@@H](O)CC#N: 27
- CCC[C@@](O)(C#N)C(C)=O: 46
- CC(C)(C)c1cc(O)no1: 120
- C#CCC[C@@H](O)NC(C)=O: 120
- C#CC[C@@H](CN)CC(=O)O: 128
- C=CCC(=O)/C=C\[C@@H](N)O: 138
- C=C(C)[C@@H](CC(C)=O)N=O: 278

C9H13BO5 (±3 kJ/mol):

- COc1ccc(C(O)(O)CB(O)O)cc1: 0
- CO[C@@](O)(COc1ccccc1)B(O)O: 75

C11H8F6 (±1.1 kJ/mol):

- FC(F)(F)c1ccc([C@@H]2C[C@H]2C(F)(F)F)cc1: 0
- FC(F)(F)c1ccc([C@@H]2C[C@@H]2C(F)(F)F)cc1: 7

C11H14N2O (±1 kJ/mol):

- C#C[C@@H]1C[C@@H](C#N)CC[C@@H]1NC(C)=O: 0
- C#C[C@@H]1C[C@@H](C#N)CC[C@H]1NC(C)=O: 4
- C#C[C@@H]1C[C@H](C#N)CC[C@H]1NC(C)=O: 7
- C#C[C@@H]1C[C@H](C#N)CC[C@@H]1NC(C)=O: 8

C9H17NS (±0.9 kJ/mol):

- C[C@@]12CCCN[C@@H]1CCSC2: 0
- C[C@@]12CCCN[C@H]1CCSC2: 2

C13H15NO (±1 kJ/mol):

- C=C(C)CC(=O)/N=C/c1ccc(C)cc1: 0
- C=C(C)CC(=O)/N=C\c1ccc(C)cc1: 11